**Bonds broken and formed, calculated (gas phase, 298.15 K, bond dissociation enthalpies in kJ/mol, from a machine-learned potential, ±2 kJ/mol)**

N=CC(F)(F)F + chloromethane, CCl -> CN=CC(F)(F)F + hydrogen chloride, Cl
Broken: N-H in N=CC(F)(F)F 389.3, C-Cl in chloromethane, CCl 349.7
Formed: N-C in CN=CC(F)(F)F 325.1, H-Cl in hydrogen chloride, Cl 431.1
ΔH = 739.0 - 756.2 = -17.2 kJ/mol

O=C(C=CCS)CS + hydrogen, [H][H] -> CC(=O)C=CCS + hydrogen sulfide, S
Broken: C-S in O=C(C=CCS)CS 286.6, H-H in hydrogen, [H][H] 435.4
Formed: C-H in CC(=O)C=CCS 405.4, S-H in hydrogen sulfide, S 380.5
ΔH = 722.0 - 785.9 = -63.9 kJ/mol

CC(=O)NCC(=O)S + hydrogen, [H][H] -> CC(=O)NCC=O + hydrogen sulfide, S
Broken: C-S in CC(=O)NCC(=O)S 315.6, H-H in hydrogen, [H][H] 435.4
Formed: C-H in CC(=O)NCC=O 382.5, S-H in hydrogen sulfide, S 380.5
ΔH = 751.0 - 763.0 = -12.0 kJ/mol

C=Cn1cccn1 + hydrogen peroxide, OO -> C=C(O)n1cccn1 + water, O
Broken: C-H in C=Cn1cccn1 468.7, O-O in hydrogen peroxide, OO 209.5
Formed: C-O in C=C(O)n1cccn1 478.8, H-O in water, O 496.4
ΔH = 678.2 - 975.2 = -297.0 kJ/mol

N#Cc1cc(S)[nH]n1 + ammonia, N -> N#CN + Sc1ccn[nH]1
Broken: C-C in N#Cc1cc(S)[nH]n1 569.0, N-H in ammonia, N 448.6
Formed: C-N in N#CN 489.3, C-H in Sc1ccn[nH]1 490.1
ΔH = 1017.6 - 979.4 = 38.2 kJ/mol

C#CC=CCCO + hydrogen peroxide, OO -> OC=CCCO + hydroxyacetylene, C#CO
Broken: C-C in C#CC=CCCO 579.4, O-O in hydrogen peroxide, OO 209.5
Formed: C-O in OC=CCCO 466.1, C-O in hydroxyacetylene, C#CO 512.3
ΔH = 788.9 - 978.4 = -189.5 kJ/mol